Distorted molecules: calculated positions (pm) and forces (nN, ±0.014); atoms in the order of the SMILES, hydrogens last

**CO[C@@H]1O[C@H]1C(F)(F)F**

Energy above the relaxed shape: 208 zJ

atom	x (pm)	y (pm)	z (pm)	Fx (nN)	Fy (nN)	Fz (nN)
C1	219.4	-123.0	7.4	3.934	4.319	1.693
O2	80.3	-123.4	15.3	0.157	-1.943	-1.356
C3	25.5	-3.4	-17.8	0.536	-1.171	-1.366
O4	17.3	87.3	83.6	-2.433	0.127	1.801
C5	-106.5	14.2	33.5	-0.334	7.203	-0.517
C6	-205.2	115.1	-31.1	0.779	-1.764	-5.066
F7	-290.9	18.8	-102.2	1.797	4.519	2.331
F8	-150.4	203.2	-130.6	-1.833	-3.854	3.677
F9	-272.9	193.0	51.1	0.301	-1.703	-0.941
H10	264.8	-83.4	-87.2	-1.404	-0.450	0.834
H11	274.1	-211.3	31.7	-1.287	-2.328	-0.306
H12	259.6	-58.0	91.6	-0.747	-0.215	-1.636
H13	50.5	45.1	-110.9	0.623	-0.783	-0.777
H14	-161.3	-44.9	99.9	-0.094	-1.960	1.631

**CC(C)[C@@H](O)C(=O)CN(C)C**

Energy above the relaxed shape: 255 zJ

atom	x (pm)	y (pm)	z (pm)	Fx (nN)	Fy (nN)	Fz (nN)
C1	263.9	104.3	-86.9	-1.308	1.231	0.998
C2	161.5	43.7	16.0	-2.645	6.980	-4.409
C3	215.3	30.4	148.0	6.324	-3.024	0.459
C4	101.1	-77.3	-43.7	-2.721	-1.706	-3.151
O5	201.2	-174.9	-66.7	-2.165	-2.474	2.383
C6	-8.3	-132.1	47.6	-0.097	-4.524	2.871
O7	2.2	-244.5	105.0	0.347	4.556	-2.970
C8	-129.4	-47.2	80.4	0.735	1.656	2.318
N9	-179.9	22.6	-34.0	-0.010	3.504	1.057
C10	-267.9	130.4	0.6	-3.329	1.575	1.234
C11	-247.4	-57.0	-125.9	3.985	-8.729	0.066
H12	342.3	29.1	-98.8	0.137	0.700	-0.531
H13	211.5	130.1	-183.4	1.078	-0.872	1.455
H14	303.0	201.9	-44.9	-0.256	-1.939	-0.738
H15	79.5	125.3	24.9	1.307	-2.060	-0.678
H16	299.2	-46.2	144.6	-1.493	0.990	0.466
H17	147.8	1.8	219.0	-3.053	-1.657	2.931
H18	261.6	117.4	186.2	0.671	1.966	0.116
H19	44.8	-52.7	-146.2	2.015	-0.430	3.243
H20	168.5	-251.7	-8.1	1.419	2.065	-1.915
H21	-206.3	-108.1	130.2	0.277	-0.356	-0.189
H22	-95.9	29.1	162.5	-0.727	-1.806	-2.466
H23	-218.4	202.9	66.2	-0.207	-0.215	-0.284
H24	-307.6	183.1	-89.4	1.238	-0.539	0.706
H25	-368.7	99.0	51.9	2.690	0.102	-0.690
H26	-169.0	-148.2	-148.8	-2.922	3.314	-0.481
H27	-276.5	-5.6	-212.1	-0.436	1.070	-2.084
H28	-329.2	-116.8	-84.3	-0.857	0.622	0.284

**C=CCC[C@@H]([SiH3])Br**

Energy above the relaxed shape: 496 zJ

atom	x (pm)	y (pm)	z (pm)	Fx (nN)	Fy (nN)	Fz (nN)
C1	112.6	189.2	158.0	-0.924	17.897	-2.914
C2	84.7	75.0	189.7	-6.850	-11.599	-4.444
C3	-48.9	17.1	136.4	-3.387	-3.966	8.492
C4	-70.3	-88.3	20.7	10.906	3.491	-0.892
C5	-19.0	-9.0	-112.3	-1.130	-3.416	1.426
Si6	-4.1	-122.0	-259.0	-2.845	-5.976	6.166
Br7	-149.2	120.9	-143.2	-1.650	2.374	-1.217
H8	199.6	240.6	178.0	3.770	0.655	0.887
H9	38.8	276.9	127.6	1.384	-3.908	0.335
H10	157.6	3.8	202.3	2.578	-2.525	1.804
H11	-67.4	-40.7	243.4	-0.771	0.814	-3.880
H12	-134.6	89.3	144.0	1.822	-0.478	-0.984
H13	-162.8	-132.3	10.9	-3.417	-0.643	-0.265
H14	9.3	-171.9	25.2	-1.998	1.602	0.803
H15	77.1	39.1	-104.8	0.390	0.512	1.440
H16	96.4	-233.3	-222.8	-0.655	1.398	-0.667
H17	-140.4	-192.6	-264.0	1.267	0.545	-0.239
H18	15.2	-59.0	-372.4	1.510	3.225	-5.846

**CP(C)[C@H]1C=C[C@H](CCl)C=C1**

Energy above the relaxed shape: 152 zJ

atom	x (pm)	y (pm)	z (pm)	Fx (nN)	Fy (nN)	Fz (nN)
C1	37.8	-176.2	-154.3	0.023	0.012	-0.001
P2	133.2	-26.0	-198.6	0.003	-0.012	0.010
C3	23.6	42.0	-329.6	0.005	-0.001	-0.017
C4	88.3	86.2	-54.4	0.000	0.016	-0.074
C5	-58.3	101.9	-32.0	-0.169	0.067	-0.082
C6	-123.3	49.5	72.2	0.362	-0.356	-1.492
C7	-55.4	-25.9	182.6	-0.674	0.305	-3.073
C8	-106.6	38.4	303.8	4.516	-6.792	8.919
Cl9	-269.8	3.0	352.5	-1.489	0.287	-0.575
C10	94.3	-19.2	171.1	0.029	0.191	0.353
C11	158.4	33.3	66.5	-0.102	-0.039	0.039
H12	-66.8	-154.0	-133.1	-0.013	0.007	0.008
H13	43.4	-246.4	-237.5	0.000	-0.004	-0.007
H14	82.9	-223.5	-67.2	-0.008	-0.003	-0.002
H15	50.9	145.4	-350.4	0.001	-0.001	-0.001
H16	39.0	-15.4	-420.9	0.001	0.004	0.019
H17	-82.0	37.3	-302.7	-0.005	0.004	-0.002
H18	132.3	182.4	-83.0	-0.007	-0.026	0.019
H19	-114.2	157.6	-106.1	0.031	0.097	0.008
H20	-230.3	63.0	81.1	-0.003	-0.016	0.012
H21	-87.0	-130.9	179.9	-0.075	0.141	0.272
H22	-77.4	135.0	326.2	0.114	3.452	-0.528
H23	-42.0	-22.9	399.0	-2.448	2.687	-3.811
H24	151.7	-59.2	254.1	-0.078	0.018	0.016
H25	266.7	34.1	65.0	-0.015	-0.035	-0.005